## Bond lengths and angles, computed (gas phase, atoms numbered as in the SMILES, hydrogens last)

### CN(c1ncon1)[C@H]1CC[C@@](C)(Cl)[C@@H](S)[C@H](SC[N+](=O)[O-])C1

| bond | length (Å) |
| --- | --- |
| C1-N2 | 1.453 |
| N2-C3 | 1.362 |
| C3:N4 | 1.383 |
| N4:C5 | 1.290 |
| C5:O6 | 1.324 |
| O6:N7 | 1.416 |
| N2-C8 | 1.469 |
| C8-C9 | 1.525 |
| C9-C10 | 1.521 |
| C10-C11 | 1.535 |
| C11-C12 | 1.526 |
| C11-Cl13 | 1.815 |
| C11-C14 | 1.546 |
| C14-S15 | 1.836 |
| C14-C16 | 1.545 |
| C16-S17 | 1.839 |
| S17-C18 | 1.779 |
| C18-N19 | 1.511 |
| N19=O20 | 1.218 |
| N19-O21 | 1.219 |
| C16-C22 | 1.531 |
| N7:C3 | 1.314 |
| C22-C8 | 1.529 |
| C1-H23 | 1.087 |
| C1-H24 | 1.093 |
| C1-H25 | 1.087 |
| C5-H26 | 1.077 |
| C8-H27 | 1.089 |
| C9-H28 | 1.092 |
| C9-H29 | 1.093 |
| C10-H30 | 1.095 |
| C10-H31 | 1.091 |
| C12-H32 | 1.088 |
| C12-H33 | 1.086 |
| C12-H34 | 1.090 |
| C14-H35 | 1.089 |
| S15-H36 | 1.337 |
| C16-H37 | 1.091 |
| C18-H38 | 1.085 |
| C18-H39 | 1.088 |
| C22-H40 | 1.090 |
| C22-H41 | 1.090 |

| angle | value (degrees) |
| --- | --- |
| C1-N2-C3 | 116.0 |
| C1-N2-C8 | 117.7 |
| C3-N2-C8 | 117.3 |
| N2-C3-N4 | 121.4 |
| N2-C3-N7 | 123.8 |
| N4-C3-N7 | 114.7 |
| C3-N4-C5 | 101.5 |
| N4-C5-O6 | 115.1 |
| C5-O6-N7 | 106.1 |
| O6-N7-C3 | 102.7 |
| N2-C8-C9 | 111.8 |
| N2-C8-C22 | 109.8 |
| C9-C8-C22 | 111.0 |
| C8-C9-C10 | 114.3 |

### CN(c1ncon1)C1CCCCCC1

| bond | length (Å) |
| --- | --- |
| C1-N2 | 1.452 |
| N2-C3 | 1.358 |
| C3:N4 | 1.385 |
| N4:C5 | 1.290 |
| C5:O6 | 1.324 |
| O6:N7 | 1.417 |
| N2-C8 | 1.470 |
| C8-C9 | 1.531 |
| C9-C10 | 1.530 |
| C10-C11 | 1.531 |
| C11-C12 | 1.529 |
| C12-C13 | 1.525 |
| C13-C14 | 1.529 |
| N7:C3 | 1.317 |
| C14-C8 | 1.530 |
| C1-H15 | 1.087 |
| C1-H16 | 1.093 |
| C1-H17 | 1.086 |
| C5-H18 | 1.077 |
| C8-H19 | 1.088 |
| C9-H20 | 1.093 |
| C9-H21 | 1.093 |
| C10-H22 | 1.091 |
| C10-H23 | 1.093 |
| C11-H24 | 1.094 |
| C11-H25 | 1.091 |
| C12-H26 | 1.094 |
| C12-H27 | 1.092 |
| C13-H28 | 1.092 |
| C13-H29 | 1.094 |
| C14-H30 | 1.091 |
| C14-H31 | 1.094 |

| angle | value (degrees) |
| --- | --- |
| C1-N2-C3 | 115.4 |
| C1-N2-C8 | 118.5 |
| C3-N2-C8 | 117.6 |
| N2-C3-N4 | 122.4 |
| N2-C3-N7 | 123.0 |
| N4-C3-N7 | 114.5 |
| C3-N4-C5 | 101.4 |
| N4-C5-O6 | 115.4 |
| C5-O6-N7 | 105.9 |
| O6-N7-C3 | 102.8 |
| N2-C8-C9 | 110.6 |
| N2-C8-C14 | 110.8 |
| C9-C8-C14 | 114.5 |
| C8-C9-C10 | 115.6 |

### CN(c1ncon1)[C@H]1CCCCN1

| bond | length (Å) |
| --- | --- |
| C1-N2 | 1.455 |
| N2-C3 | 1.360 |
| C3:N4 | 1.385 |
| N4:C5 | 1.290 |
| C5:O6 | 1.324 |
| O6:N7 | 1.416 |
| N2-C8 | 1.458 |
| C8-C9 | 1.524 |
| C9-C10 | 1.525 |
| C10-C11 | 1.524 |
| C11-C12 | 1.519 |
| C12-N13 | 1.462 |
| N7:C3 | 1.316 |
| N13-C8 | 1.456 |
| C1-H14 | 1.085 |
| C1-H15 | 1.093 |
| C1-H16 | 1.087 |
| C5-H17 | 1.077 |
| C8-H18 | 1.095 |
| C9-H19 | 1.092 |
| C9-H20 | 1.092 |
| C10-H21 | 1.090 |
| C10-H22 | 1.094 |
| C11-H23 | 1.091 |
| C11-H24 | 1.092 |
| C12-H25 | 1.101 |
| C12-H26 | 1.089 |
| N13-H27 | 1.013 |

| angle | value (degrees) |
| --- | --- |
| C1-N2-C3 | 115.8 |
| C1-N2-C8 | 118.0 |
| C3-N2-C8 | 118.1 |
| N2-C3-N4 | 122.8 |
| N2-C3-N7 | 122.6 |
| N4-C3-N7 | 114.6 |
| C3-N4-C5 | 101.3 |
| N4-C5-O6 | 115.4 |
| C5-O6-N7 | 105.9 |
| O6-N7-C3 | 102.8 |
| N2-C8-C9 | 113.1 |
| N2-C8-N13 | 107.8 |
| C9-C8-N13 | 109.3 |
| C8-C9-C10 | 110.4 |

### CN(c1ncsn1)[C@H](Oc1cccc(P(C)C)c1)c1nnns1

| bond | length (Å) |
| --- | --- |
| C1-N2 | 1.454 |
| N2-C3 | 1.372 |
| C3:N4 | 1.375 |
| N4:C5 | 1.306 |
| C5:S6 | 1.699 |
| S6:N7 | 1.647 |
| N2-C8 | 1.436 |
| C8-O9 | 1.408 |
| O9-C10 | 1.378 |
| C10:C11 | 1.390 |
| C11:C12 | 1.387 |
| C12:C13 | 1.390 |
| C13:C14 | 1.397 |
| C14-P15 | 1.830 |
| P15-C16 | 1.834 |
| P15-C17 | 1.841 |
| C14:C18 | 1.399 |
| C8-C19 | 1.507 |
| C19:N20 | 1.307 |
| N20:N21 | 1.358 |
| N21:N22 | 1.279 |
| N22:S23 | 1.676 |
| N7:C3 | 1.318 |
| C18:C10 | 1.392 |
| S23:C19 | 1.692 |
| C1-H24 | 1.087 |
| C1-H25 | 1.092 |
| C1-H26 | 1.086 |
| C5-H27 | 1.079 |
| C8-H28 | 1.090 |
| C11-H29 | 1.080 |
| C12-H30 | 1.081 |
| C13-H31 | 1.082 |
| C16-H32 | 1.090 |
| C16-H33 | 1.089 |
| C16-H34 | 1.092 |
| C17-H35 | 1.090 |
| C17-H36 | 1.088 |
| C17-H37 | 1.090 |
| C18-H38 | 1.079 |

| angle | value (degrees) |
| --- | --- |
| C1-N2-C3 | 117.6 |
| C1-N2-C8 | 117.5 |
| C3-N2-C8 | 118.7 |
| N2-C3-N4 | 119.6 |
| N2-C3-N7 | 120.8 |
| N4-C3-N7 | 119.5 |
| C3-N4-C5 | 107.7 |
| N4-C5-S6 | 112.8 |
| C5-S6-N7 | 92.8 |
| S6-N7-C3 | 107.2 |
| N2-C8-O9 | 111.8 |
| N2-C8-C19 | 112.3 |
| O9-C8-C19 | 104.7 |
| C8-O9-C10 | 118.1 |

### CN(c1nn[nH]n1)[C@]12CCCC[C@H]1[C@H]1[C@@H](NC[C@@H]1S(C)(=O)=O)S2

| bond | length (Å) |
| --- | --- |
| C1-N2 | 1.465 |
| N2-C3 | 1.382 |
| C3:N4 | 1.361 |
| N4:N5 | 1.311 |
| N5:N6 | 1.308 |
| N6:N7 | 1.326 |
| N2-C8 | 1.471 |
| C8-C9 | 1.539 |
| C9-C10 | 1.521 |
| C10-C11 | 1.538 |
| C11-C12 | 1.530 |
| C12-C13 | 1.526 |
| C13-C14 | 1.520 |
| C14-C15 | 1.522 |
| C15-N16 | 1.452 |
| N16-C17 | 1.476 |
| C17-C18 | 1.576 |
| C18-S19 | 1.777 |
| S19-C20 | 1.768 |
| S19=O21 | 1.438 |
| S19=O22 | 1.436 |
| C15-S23 | 1.797 |
| N7:C3 | 1.336 |
| C13-C8 | 1.577 |
| C18-C14 | 1.531 |
| S23-C8 | 1.883 |
| C1-H24 | 1.081 |
| C1-H25 | 1.095 |
| C1-H26 | 1.084 |
| N6-H27 | 1.005 |
| C9-H28 | 1.093 |
| C9-H29 | 1.090 |
| C10-H30 | 1.090 |
| C10-H31 | 1.090 |
| C11-H32 | 1.090 |
| C11-H33 | 1.090 |
| C12-H34 | 1.092 |
| C12-H35 | 1.088 |
| C13-H36 | 1.085 |
| C14-H37 | 1.093 |
| C15-H38 | 1.090 |
| N16-H39 | 1.016 |
| C17-H40 | 1.088 |
| C17-H41 | 1.089 |
| C18-H42 | 1.091 |
| C20-H43 | 1.088 |
| C20-H44 | 1.087 |
| C20-H45 | 1.086 |

| angle | value (degrees) |
| --- | --- |
| C1-N2-C3 | 111.2 |
| C1-N2-C8 | 116.5 |
| C3-N2-C8 | 119.1 |
| N2-C3-N4 | 126.1 |
| N2-C3-N7 | 122.3 |
| N4-C3-N7 | 111.6 |
| C3-N4-N5 | 106.5 |
| N4-N5-N6 | 105.8 |
| N5-N6-N7 | 115.3 |
| N6-N7-C3 | 100.9 |
| N2-C8-C9 | 108.7 |
| N2-C8-C13 | 111.5 |
| N2-C8-S23 | 111.0 |
| C9-C8-C13 | 110.3 |

### CN(c1nn[nH]n1)[C@]12CCCC[C@H]1[C@@H]1[C@@H](NC[C@@H]1S(C)(=O)=O)S2

| bond | length (Å) |
| --- | --- |
| C1-N2 | 1.461 |
| N2-C3 | 1.378 |
| C3:N4 | 1.365 |
| N4:N5 | 1.308 |
| N5:N6 | 1.310 |
| N6:N7 | 1.327 |
| N2-C8 | 1.489 |
| C8-C9 | 1.545 |
| C9-C10 | 1.526 |
| C10-C11 | 1.536 |
| C11-C12 | 1.535 |
| C12-C13 | 1.532 |
| C13-C14 | 1.533 |
| C14-C15 | 1.531 |
| C15-N16 | 1.471 |
| N16-C17 | 1.477 |
| C17-C18 | 1.543 |
| C18-S19 | 1.781 |
| S19-C20 | 1.763 |
| S19=O21 | 1.435 |
| S19=O22 | 1.436 |
| C15-S23 | 1.810 |
| N7:C3 | 1.335 |
| C13-C8 | 1.542 |
| C18-C14 | 1.528 |
| S23-C8 | 1.851 |
| C1-H24 | 1.085 |
| C1-H25 | 1.087 |
| C1-H26 | 1.092 |
| N6-H27 | 1.005 |
| C9-H28 | 1.090 |
| C9-H29 | 1.089 |
| C10-H30 | 1.090 |
| C10-H31 | 1.093 |
| C11-H32 | 1.091 |
| C11-H33 | 1.091 |
| C12-H34 | 1.084 |
| C12-H35 | 1.091 |
| C13-H36 | 1.087 |
| C14-H37 | 1.090 |
| C15-H38 | 1.090 |
| N16-H39 | 1.009 |
| C17-H40 | 1.087 |
| C17-H41 | 1.090 |
| C18-H42 | 1.093 |
| C20-H43 | 1.089 |
| C20-H44 | 1.087 |
| C20-H45 | 1.088 |

| angle | value (degrees) |
| --- | --- |
| C1-N2-C3 | 112.2 |
| C1-N2-C8 | 115.3 |
| C3-N2-C8 | 121.0 |
| N2-C3-N4 | 125.5 |
| N2-C3-N7 | 122.7 |
| N4-C3-N7 | 111.5 |
| C3-N4-N5 | 106.5 |
| N4-N5-N6 | 105.9 |
| N5-N6-N7 | 115.2 |
| N6-N7-C3 | 101.0 |
| N2-C8-C9 | 111.5 |
| N2-C8-C13 | 112.7 |
| N2-C8-S23 | 108.0 |
| C9-C8-C13 | 111.4 |